Calculated bonds broken and formed (isolated molecules, 298.15 K, bond dissociation enthalpies in kJ/mol, from a machine-learned potential, ±3 kJ/mol)

SC1CCC(c2ccccc2)CC1 + BrBr → SC1CCC(Br)CC1 + Brc1ccccc1: ΔH -25.1 kJ/mol
  broken: C-C in SC1CCC(c2ccccc2)CC1 426.6, Br-Br in BrBr 192.5
  formed: C-Br in SC1CCC(Br)CC1 300.9, C-Br in Brc1ccccc1 343.3